Distorted molecules, calculated positions (Å) and forces (eV/Å, ±0.009). Atoms in the order of the SMILES, hydrogens last

C=C/C=C/N[C@@H](C=C)C(F)F:

Energy above the relaxed shape: 0.389 eV

| atom | x (Å) | y (Å) | z (Å) | Fx (eV/Å) | Fy (eV/Å) | Fz (eV/Å) |
| --- | --- | --- | --- | --- | --- | --- |
| C1 | 2.655 | -1.818 | 2.166 | 0.730 | -0.703 | 0.910 |
| C2 | 1.374 | -1.950 | 1.768 | 1.623 | 1.806 | -0.552 |
| C3 | 0.703 | -0.955 | 0.944 | 0.899 | 0.617 | 0.202 |
| C4 | -0.562 | -1.102 | 0.578 | -1.385 | -0.580 | -0.259 |
| N5 | -1.356 | -0.273 | -0.213 | 3.641 | 1.029 | -0.717 |
| C6 | -0.878 | 1.093 | -0.391 | -0.639 | 0.670 | -0.556 |
| C7 | 0.191 | 1.252 | -1.453 | -0.940 | 0.771 | 1.857 |
| C8 | 0.576 | 0.283 | -2.218 | 0.903 | -2.453 | -1.917 |
| C9 | -2.079 | 1.969 | -0.837 | 0.578 | -2.167 | -1.725 |
| F10 | -3.078 | 1.859 | 0.042 | -0.662 | 0.239 | 0.745 |
| F11 | -1.694 | 3.230 | -0.942 | 0.153 | 1.188 | 0.246 |
| H12 | 3.270 | -0.933 | 1.938 | -0.465 | -0.526 | -0.012 |
| H13 | 3.150 | -2.606 | 2.814 | -0.743 | 1.075 | -0.927 |
| H14 | 0.846 | -2.795 | 2.057 | -0.993 | -1.422 | 0.398 |
| H15 | 1.249 | -0.053 | 0.646 | -0.048 | -0.469 | 0.187 |
| H16 | -1.085 | -2.002 | 0.864 | -0.073 | -0.157 | 0.103 |
| H17 | -2.279 | -0.273 | 0.014 | -2.968 | -0.334 | 0.863 |
| H18 | -0.530 | 1.551 | 0.548 | 0.029 | -0.228 | 0.017 |
| H19 | 0.654 | 2.217 | -1.490 | 0.092 | 0.407 | -0.135 |
| H20 | 1.351 | 0.436 | -2.970 | -0.191 | 0.035 | 0.238 |
| H21 | 0.181 | -0.753 | -2.168 | 0.113 | 0.962 | 0.134 |
| H22 | -2.469 | 1.639 | -1.841 | 0.340 | 0.242 | 0.900 |

CC(=O)Oc1nccc([S@@](C)=O)n1:

Energy above the relaxed shape: 1.148 eV

| atom | x (Å) | y (Å) | z (Å) | Fx (eV/Å) | Fy (eV/Å) | Fz (eV/Å) |
| --- | --- | --- | --- | --- | --- | --- |
| C1 | -2.206 | 2.561 | 1.980 | -1.859 | -1.615 | -1.054 |
| C2 | -1.131 | 1.689 | 1.422 | -0.588 | 1.782 | 0.702 |
| O3 | -0.124 | 2.086 | 0.952 | 1.672 | 0.725 | -0.937 |
| O4 | -1.387 | 0.406 | 1.568 | -1.851 | -1.099 | 1.246 |
| C5 | -0.547 | -0.452 | 0.997 | 1.446 | -0.947 | 1.835 |
| N6 | 0.204 | -1.193 | 1.887 | -1.378 | 0.966 | -0.483 |
| C7 | 0.992 | -2.042 | 1.317 | 2.469 | -1.493 | 0.560 |
| C8 | 1.194 | -2.162 | -0.106 | 1.652 | -2.778 | 2.696 |
| C9 | 0.413 | -1.370 | -0.793 | -2.840 | 2.654 | -2.408 |
| S10 | 0.482 | -1.415 | -2.625 | 3.580 | -1.623 | 0.621 |
| C11 | 1.196 | 0.241 | -2.812 | -4.137 | -0.143 | 2.151 |
| O12 | 1.734 | -2.332 | -2.844 | -2.597 | 1.247 | -0.004 |
| N13 | -0.525 | -0.469 | -0.267 | 1.540 | -1.621 | -2.527 |
| H14 | -1.966 | 3.593 | 1.868 | 0.185 | 0.487 | 0.257 |
| H15 | -2.473 | 2.209 | 2.969 | 0.271 | 0.386 | 0.415 |
| H16 | -3.153 | 2.320 | 1.403 | 1.028 | 0.452 | 0.392 |
| H17 | 1.656 | -2.653 | 2.034 | -1.186 | 0.837 | -1.264 |
| H18 | 1.875 | -2.976 | -0.479 | -0.844 | 1.400 | 0.009 |
| H19 | 2.086 | 0.277 | -2.293 | 1.927 | 0.037 | 0.773 |
| H20 | 1.196 | 0.366 | -3.828 | 0.504 | 0.624 | -2.423 |
| H21 | 0.404 | 0.891 | -2.334 | 1.007 | -0.277 | -0.557 |

Nc1ccc(COC(=O)/C=C\B(O)O)cc1:

Energy above the relaxed shape: 0.689 eV

| atom | x (Å) | y (Å) | z (Å) | Fx (eV/Å) | Fy (eV/Å) | Fz (eV/Å) |
| --- | --- | --- | --- | --- | --- | --- |
| N1 | 1.121 | -3.229 | -3.394 | -0.550 | 1.024 | 5.158 |
| C2 | 1.250 | -2.008 | -2.615 | -0.175 | -2.548 | -0.312 |
| C3 | 0.945 | -0.829 | -3.222 | -1.266 | 2.062 | -2.129 |
| C4 | 0.918 | 0.374 | -2.517 | 0.882 | -1.020 | 0.232 |
| C5 | 1.310 | 0.329 | -1.181 | -0.860 | 3.393 | 0.102 |
| C6 | 1.307 | 1.660 | -0.373 | 1.318 | -1.912 | -0.362 |
| O7 | 0.021 | 2.001 | 0.050 | -1.690 | 1.140 | -0.976 |
| C8 | -0.491 | 1.428 | 1.106 | 0.512 | -0.996 | 2.065 |
| O9 | 0.190 | 0.678 | 1.822 | -0.982 | 0.632 | -0.790 |
| C10 | -1.904 | 1.872 | 1.383 | 0.887 | 0.088 | -0.500 |
| C11 | -2.653 | 1.497 | 2.437 | -0.506 | 1.115 | -1.178 |
| B12 | -2.378 | 0.566 | 3.626 | -0.384 | -1.168 | 2.015 |
| O13 | -1.245 | -0.129 | 3.913 | -0.184 | 0.458 | -0.600 |
| O14 | -3.434 | 0.442 | 4.536 | 0.606 | 0.307 | -0.945 |
| C15 | 1.588 | -0.841 | -0.569 | 1.087 | -1.690 | 2.784 |
| C16 | 1.566 | -2.041 | -1.246 | -0.215 | 0.369 | -1.599 |
| H17 | 1.265 | -3.082 | -4.306 | 0.729 | 0.496 | -3.968 |
| H18 | 1.694 | -3.950 | -3.006 | 0.215 | -0.411 | -0.125 |
| H19 | 0.615 | -0.775 | -4.304 | 0.562 | -0.402 | 1.317 |
| H20 | 0.719 | 1.308 | -3.011 | -0.187 | 0.133 | -0.062 |
| H21 | 1.672 | 2.468 | -1.001 | -0.149 | 0.103 | 0.157 |
| H22 | 1.905 | 1.534 | 0.528 | 0.338 | 0.106 | -0.202 |
| H23 | -2.240 | 2.608 | 0.642 | -0.089 | -0.413 | 0.394 |
| H24 | -3.635 | 1.993 | 2.435 | 0.341 | -0.331 | 0.169 |
| H25 | -0.585 | 0.051 | 3.213 | 0.001 | -0.125 | 0.177 |
| H26 | -3.187 | -0.154 | 5.243 | 0.064 | -0.060 | 0.072 |
| H27 | 1.869 | -0.864 | 0.528 | -0.427 | 0.196 | -1.462 |
| H28 | 1.812 | -2.977 | -0.811 | 0.125 | -0.546 | 0.571 |

C[S@@](=O)[C@@H]1C[C@H]1/C=C/c1cccs1:

Energy above the relaxed shape: 0.429 eV

| atom | x (Å) | y (Å) | z (Å) | Fx (eV/Å) | Fy (eV/Å) | Fz (eV/Å) |
| --- | --- | --- | --- | --- | --- | --- |
| C1 | -2.121 | -4.063 | -0.881 | -1.891 | 1.124 | -0.930 |
| S2 | -1.514 | -2.803 | -2.038 | -0.760 | -0.532 | -0.465 |
| O3 | -2.739 | -2.157 | -2.616 | 0.662 | -0.145 | 0.402 |
| C4 | -0.867 | -1.734 | -0.807 | -0.734 | 1.977 | 0.245 |
| C5 | -1.821 | -0.767 | -0.108 | -0.946 | -0.771 | -0.609 |
| C6 | -0.876 | -0.213 | -1.117 | -0.019 | -0.883 | 0.069 |
| C7 | 0.317 | 0.580 | -0.735 | -0.631 | 0.138 | 0.264 |
| C8 | 0.443 | 1.255 | 0.421 | -1.107 | -0.128 | -0.456 |
| C9 | 1.533 | 2.098 | 0.820 | 0.762 | -0.750 | -0.351 |
| C10 | 1.635 | 2.820 | 1.980 | 0.145 | -0.258 | -1.994 |
| C11 | 2.840 | 3.511 | 2.009 | 1.016 | 2.052 | 3.726 |
| C12 | 3.712 | 3.258 | 1.043 | 0.505 | -1.078 | -2.145 |
| S13 | 3.020 | 2.156 | -0.121 | -0.531 | 0.434 | 0.853 |
| H14 | -1.328 | -4.485 | -0.359 | 1.456 | -0.850 | 0.835 |
| H15 | -2.668 | -4.794 | -1.484 | 0.229 | 0.063 | 0.155 |
| H16 | -2.821 | -3.567 | -0.189 | 0.274 | -0.153 | -0.306 |
| H17 | -0.032 | -2.096 | -0.254 | 0.489 | -0.337 | 0.242 |
| H18 | -1.661 | -0.617 | 0.939 | 0.139 | 0.137 | 0.300 |
| H19 | -2.890 | -0.860 | -0.414 | 1.042 | 0.172 | 0.221 |
| H20 | -1.353 | -0.021 | -2.078 | 0.249 | 0.194 | 0.131 |
| H21 | 1.070 | 0.641 | -1.485 | 0.668 | -0.009 | -0.402 |
| H22 | -0.434 | 1.270 | 1.068 | 0.276 | -0.083 | 0.145 |
| H23 | 0.843 | 2.943 | 2.647 | -0.984 | 0.054 | 1.010 |
| H24 | 3.139 | 4.152 | 2.888 | -0.446 | -0.647 | -1.118 |
| H25 | 4.718 | 3.581 | 0.873 | 0.135 | 0.279 | 0.180 |